Computed bonds broken and formed (isolated molecules, 298.15 K, bond dissociation enthalpies in kJ/mol, ±2 kJ/mol)

C=CC(=O)OCC(=O)OC + methane (C) -> CCC(=O)OC + acrylic acid (C=CC(=O)O); broken C-O in C=CC(=O)OCC(=O)OC 346.6, C-H in methane (C) 438.0; formed C-C in CCC(=O)OC 362.2, O-H in acrylic acid (C=CC(=O)O) 459.6; ΔH 784.6 - 821.8 = -37.2 kJ/mol